Geometry, computed (gas phase, Å, at the energy minimum):

22
C9H12S
H 0.9827 -1.3757 -1.8341
H 2.3186 -2.2701 -1.1156
C 1.6036 -1.4675 -0.9406
C -2.8017 -0.4552 0.3665
H -0.6167 -0.6757 1.8861
C -1.0140 1.4177 0.4647
H 2.9120 -0.2511 0.2525
H -1.2807 -0.1482 -1.0395
C 2.3082 -0.1510 -0.6521
C -0.2755 -0.5410 0.8597
H 1.8143 1.9457 -0.4483
H 0.9193 1.1855 1.6137
H 0.6906 1.0144 -1.4105
C -3.8999 -0.8326 0.6928
C 0.3999 0.8439 0.7196
H -1.5143 1.7039 1.3874
H -4.8668 -1.1688 0.9726
H 2.9865 0.0727 -1.4781
C -1.4681 -0.0013 0.0242
C 1.3022 0.9838 -0.5031
H -1.1040 2.2159 -0.2694
S 0.6039 -2.0452 0.4515

Structure: C#C[C@H]1C[C@@H]2CCCS[C@@H]21

19
C6H11NO
H 1.4476 2.4052 0.7484
C -1.0764 -0.4324 -1.2396
H -2.1411 0.2903 0.4840
H -0.7242 -0.7029 0.8546
H 3.6787 -0.1388 1.8235
H -1.5432 -2.4835 -0.7555
N 3.0856 0.6091 1.5140
H -0.8169 2.2608 0.1591
C -0.2998 1.3281 0.3590
C 0.9961 1.4228 0.6840
H 3.2485 1.5307 1.8704
H -1.4362 0.3485 -1.9140
H -1.8809 -2.0554 -2.4319
C 1.8795 0.2658 0.9722
H -0.0389 -0.6354 -1.5059
C -1.1069 0.0789 0.2029
H -2.9563 -1.5056 -1.1480
O 1.5981 -0.8951 0.7289
C -1.9131 -1.6912 -1.4061

Structure: CCC/C=C\C(N)=O

13
C2H7NO2Si
H -1.1796 -2.6006 0.7555
Si -0.9169 -1.9567 -0.5465
H 0.4881 -0.3824 1.5102
H 0.0656 3.1871 -0.1937
H -0.7539 1.7317 -0.7086
C 0.6271 -0.0431 0.4816
O 1.7551 1.9178 1.1916
H 0.1648 -2.6955 -1.2267
H 1.5470 -0.4884 0.0961
C 0.8445 1.4579 0.5311
O -0.4859 -0.3858 -0.3247
N -0.0256 2.1888 -0.1933
H -2.1302 -1.9309 -1.3726

Structure: NC(=O)CO[SiH3]

32
C11H20O
C -0.5078 2.0377 0.4379
C -1.1324 1.2566 -2.1696
C -1.3668 -1.0902 -1.4812
C 0.6711 2.9602 0.2388
H -0.5540 2.1782 -2.1457
H 1.8455 -3.5275 3.2852
H -1.5092 -1.3016 -2.5422
H 1.6146 2.5001 -0.0152
C 0.1405 2.6905 1.6206
C 0.1585 -1.7269 1.1654
H 0.4960 3.9295 -0.2038
H -2.3475 -0.9261 -1.0333
C 0.9120 -0.1096 -1.8871
H 0.7516 2.0846 2.2709
C 1.2353 -3.3826 2.3986
H -0.7793 -2.2957 1.2395
H 0.3112 -3.9614 2.4981
H 0.8431 -0.4172 -2.9323
C -0.1044 -0.2538 1.1670
H 1.5184 0.7950 -1.8396
H -0.9331 -1.9771 -1.0282
H -1.1899 0.9192 -3.2049
C -0.3653 0.5786 0.1494
O 0.9640 -2.0061 2.2939
H -2.1467 1.4772 -1.8349
H 1.4311 -0.8914 -1.3343
H -0.4050 3.4797 2.1146
C -0.4886 0.1551 -1.3206
H -0.0606 0.1642 2.1653
H 1.7812 -3.7478 1.5226
H -1.4563 2.4696 0.1462
H 0.6726 -2.0609 0.2590

Structure: COC/C=C(/C1CC1)C(C)(C)C

32
C11H20O
H 0.6734 -0.2042 -2.5731
C -2.4892 2.9551 -2.2757
H -1.9176 -1.3716 1.7542
H -1.4636 0.1711 2.4909
C 2.1037 -1.1686 -1.2066
C 0.2011 -0.8923 1.5712
C 1.5648 -0.0159 -1.9959
C 1.4480 -0.0062 -0.4955
O -2.2634 2.0854 -1.1934
H -0.1042 -2.8794 0.7356
H -1.6214 3.5979 -2.4545
H -2.7035 2.3979 -3.1936
H 1.2677 -0.6907 3.4409
H 0.5775 -2.8632 2.3654
C 0.5952 -2.3639 1.3951
C -0.9921 0.3657 -0.2381
H -1.4058 0.6143 -2.3429
H -1.0256 -1.3499 3.2720
H -0.2774 1.8031 -1.6768
H -3.3461 3.5730 -2.0248
H 3.1732 -1.2831 -1.1124
C -1.1751 1.2194 -1.4543
H 1.0194 0.8438 2.5987
H -1.9137 0.2251 0.3099
H 1.5973 -2.4659 0.9852
H 2.1536 0.6490 0.0010
H 2.2628 0.6713 -2.4501
C 1.2511 -0.2131 2.4603
C 0.1473 -0.1649 0.2258
H 2.2504 -0.2956 2.0345
C -1.1357 -0.8520 2.3082
H 1.5478 -2.0916 -1.2611

Structure: COC/C=C(\C1CC1)C(C)(C)C

45
C13H25ClN2O3S
H -1.8371 -3.7657 0.8183
H 2.5138 1.0693 2.2508
H 2.2543 -0.9636 0.8971
Cl -1.1004 1.2320 2.8370
H 2.3943 3.5059 2.7988
H -2.3590 -0.3290 -3.1197
H -2.4189 -1.3847 -1.7008
H -0.2515 -1.7695 -2.8357
H -1.3418 3.7211 -2.0418
H -1.6683 2.6722 -0.6357
H 1.5781 1.3714 3.7048
C 1.5700 3.0032 2.2959
H 1.5809 -2.5025 1.3691
H 1.2259 -0.9154 3.2272
C 0.2810 -0.9338 -2.3811
C -0.7663 -0.0007 -1.6855
C 0.2994 0.9506 0.5338
H 0.8368 -0.4376 -3.1732
H -1.4204 -0.3235 0.3633
H -2.9210 0.2852 -1.5547
C 0.4052 -1.4546 -0.1048
H -2.6325 2.4959 -2.1362
H 1.1299 -3.5096 -1.0241
H 1.6775 3.1815 1.2266
H 1.2998 1.0254 0.1046
O -0.7618 1.5165 -3.8114
S -0.4576 1.6267 -2.4113
H -0.3340 -1.2500 2.4887
H 0.6410 3.4628 2.6298
H -0.6159 -3.2630 1.7543
C -1.6588 2.7315 -1.7197
C 0.4440 0.6992 2.0321
O 0.8540 2.0727 -2.0278
H -1.1136 -2.6874 -1.0239
C 1.3150 -1.4731 1.1293
C -0.4761 -0.1690 -0.1630
O 0.4597 -3.8483 -0.4136
C 1.5871 1.5182 2.6238
N -1.2151 -2.9863 0.9862
C -2.2056 -0.3751 -2.0436
H -0.1492 1.9274 0.3907
N 1.1911 -1.4186 -1.3471
C -0.4195 -2.7601 -0.1843
C 0.6368 -0.7928 2.3173
H 1.9488 -0.7547 -1.2405

Structure: CC[C@]1(Cl)CC[C@]2([C@H](N)O)NC[C@](C)(S(C)(=O)=O)[C@@H]2C1